# Electron affinities of radicals, calculated (gas phase, 298.15 K, from a machine-learned potential, ±0.4 kcal/mol)

| radical | anion | electron affinity (kcal/mol) |
| --- | --- | --- |
| CC(=O)[C]1COO1 | CC(=O)[C-]1COO1 | 36.5 |
| [S]N1CCCO1 | [S-]N1CCCO1 | 37.3 |
| [CH2]C(=O)C1COO1 | [CH2-]C(=O)C1COO1 | 53.3 |
| [C]#CCC1COO1 | [C-]#CCC1COO1 | 76.9 |
| [C]#CC1COO1 | [C-]#CC1COO1 | 82.0 |